Proton affinities of C=CC1CC1N, calculated (gas phase, 298.15 K, ±0.4 kcal/mol):

ion formed,atom,proton affinity (kcal/mol)
C=CC1CC1[NH3+],N,218.9